# Calculated electron affinities of radicals (gas phase, 298.15 K, from a machine-learned potential, ±2 kJ/mol)

radical                       anion                          electron affinity (kJ/mol)
[C]#CCC(=O)C=CCS(C)(=O)=O     [C-]#CCC(=O)C=CCS(C)(=O)=O     364.0
C#C[CH]C(=O)C=CCS(C)(=O)=O    C#C[CH-]C(=O)C=CCS(C)(=O)=O    275.7
C#CCC(=O)C=C[CH]S(C)(=O)=O    C#CCC(=O)C=C[CH-]S(C)(=O)=O    286.5
C#CCC(=O)C=CCS([CH2])(=O)=O   C#CCC(=O)C=CCS([CH2-])(=O)=O   255.0
[C]#CCC(=O)C=CC[N+](=O)[O-]   [C-]#CCC(=O)C=CC[N+](=O)[O-]   343.4
C#C[CH]C(=O)C=CC[N+](=O)[O-]  C#C[CH-]C(=O)C=CC[N+](=O)[O-]  258.3
[C]#CCC(=O)C=CCc1ccccc1       [C-]#CCC(=O)C=CCc1ccccc1       327.5
C#C[CH]C(=O)C=CCc1ccccc1      C#C[CH-]C(=O)C=CCc1ccccc1      227.2
[C]#CCC=CC(=O)CBr             [C-]#CCC=CC(=O)CBr             319.3
C#CCC=CC(=O)[CH]Br            C#CCC=CC(=O)[CH-]Br            211.9
[C]#CCC=CC(=O)CC#N            [C-]#CCC=CC(=O)CC#N            339.4
C#CCC=CC(=O)[CH]C#N           C#CCC=CC(=O)[CH-]C#N           294.6
[C]#CCC=CC(=O)CC(C)(C)C       [C-]#CCC=CC(=O)CC(C)(C)C       313.3
C#CCC=CC(=O)[CH]C(C)(C)C      C#CCC=CC(=O)[CH-]C(C)(C)C      200.1
[C]#CCC=CC(=O)CC=O            [C-]#CCC=CC(=O)CC=O            328.3
C#CCC=CC(=O)[CH]C=O           C#CCC=CC(=O)[CH-]C=O           289.8
[C]#CCC=CC(=O)CCC             [C-]#CCC=CC(=O)CCC             311.8
C#CCC=CC(=O)[CH]CC            C#CCC=CC(=O)[CH-]CC            192.8